# Computed bond strengths (gas phase, 298.15 K, from a machine-learned potential, ±0.5 kcal/mol)

## COc1ccncc1Cl

bond,radicals formed,bond dissociation enthalpy (kcal/mol)
C-O,[CH3] + [O]c1ccncc1Cl,70.2
C-O,C[O] + Clc1[c]ccnc1,103.3
C-Cl,COc1[c]cncc1 + [Cl],94.9
C-H,[CH2]Oc1ccncc1Cl + [H],98.9
C-H,COc1[c]cncc1Cl + [H],112.9
C-H,COc1c[c]ncc1Cl + [H],107.8
C-H,COc1ccn[c]c1Cl + [H],108.8

## O=C(Cc1ccc([N+](=O)[O-])cc1)SCO

bond,radicals formed,bond dissociation enthalpy (kcal/mol)
C-C,O=[C]SCO + [CH2]c1ccc([N+](=O)[O-])cc1,71.2
C-C,[CH2]C(=O)SCO + O=[N+]([O-])c1cc[c]cc1,97.7
C-S,O=[C]Cc1ccc([N+](=O)[O-])cc1 + OC[S],77.1
C-S,O=C([S])Cc1ccc([N+](=O)[O-])cc1 + [CH2]O,77.0
C-O,[CH2]SC(=O)Cc1ccc([N+](=O)[O-])cc1 + [OH],90.2
C-H,O=C([CH]c1ccc([N+](=O)[O-])cc1)SCO + [H],84.0
C-H,O=C(Cc1[c]cc([N+](=O)[O-])cc1)SCO + [H],113.7
C-H,O=C(Cc1c[c]c([N+](=O)[O-])cc1)SCO + [H],115.6
C-H,O=C(Cc1ccc([N+](=O)[O-])cc1)S[CH]O + [H],92.8
O-H,[O]CSC(=O)Cc1ccc([N+](=O)[O-])cc1 + [H],108.3
C-N,O=C(Cc1cc[c]cc1)SCO + O=[N+][O-],73.5

## FCC=NCC(F)(F)F

bond,radicals formed,bond dissociation enthalpy (kcal/mol)
C-F,[F] + [CH2]C=NCC(F)(F)F,99.0
C-C,[CH2]F + [CH]=NCC(F)(F)F,90.7
C-N,[N]=CCF + [CH2]C(F)(F)F,76.8
C-C,[CH2]N=CCF + F[C](F)F,86.7
C-F,FCC=NC[C](F)F + [F],127.4
C-H,F[CH]C=NCC(F)(F)F + [H],87.3
C-H,FC[C]=NCC(F)(F)F + [H],98.4
C-H,FCC=N[CH]C(F)(F)F + [H],90.5

## CCOc1cccc(OC)c1

bond,radicals formed,bond dissociation enthalpy (kcal/mol)
C-C,[CH3] + [CH2]Oc1cccc(OC)c1,88.8
C-O,[CH2]C + COc1cccc([O])c1,66.1
C-O,CC[O] + COc1c[c]ccc1,102.1
C-O,CCOc1c[c]ccc1 + C[O],101.8
C-O,CCOc1cccc([O])c1 + [CH3],63.7
C-H,[CH2]COc1cccc(OC)c1 + [H],102.8
C-H,C[CH]Oc1cccc(OC)c1 + [H],96.2
C-H,CCOc1[c]ccc(OC)c1 + [H],113.6
C-H,CCOc1c[c]cc(OC)c1 + [H],112.4
C-H,CCOc1cc[c]c(OC)c1 + [H],113.6
C-H,[CH2]Oc1cccc(OCC)c1 + [H],97.6
C-H,CCOc1[c]c(OC)ccc1 + [H],113.1